Conformers (computed, isolated molecules, atoms numbered as in the SMILES, hydrogens last, from a machine-learned potential, ±0.4 kJ/mol):

**CN(C)[C@]1(CCO)CCCc2c[nH]nc2CC1**

| conformer | shape | energy above the lowest (kJ/mol) |
| --- | --- | --- |
| 1 | C1-N2-C4-C5 -157°; N2-C4-C5-C6 65°; C4-C5-C6-O7 -60°; C5-C6-O7-H28 30°; hydrogen bond O7-H···N2 1.89 Å | 0.0 |
| 2 | C1-N2-C4-C5 -166°; N2-C4-C5-C6 59°; C4-C5-C6-O7 -64°; C5-C6-O7-H28 43°; hydrogen bond O7-H···N2 1.92 Å | 2.5 |
| 3 | C1-N2-C4-C5 76°; N2-C4-C5-C6 62°; C4-C5-C6-O7 -64°; C5-C6-O7-H28 36°; hydrogen bond O7-H···N2 1.90 Å | 10.0 |
| 4 | C1-N2-C4-C5 74°; N2-C4-C5-C6 59°; C4-C5-C6-O7 -64°; C5-C6-O7-H28 39°; hydrogen bond O7-H···N2 1.90 Å | 10.4 |
| 5 | C1-N2-C4-C5 -171°; N2-C4-C5-C6 49°; C4-C5-C6-O7 173°; C5-C6-O7-H28 178° | 15.7 |

**C=C(CO/C=C/[SiH3])c1ccc([N+](=O)[O-])cc1**

| conformer | shape | energy above the lowest (kJ/mol) |
| --- | --- | --- |
| 1 | C1-C2-C3-O4 -128°; C2-C3-O4-C5 -177°; C3-O4-C5-C6 -1°; C1-C2-C8-C9 -150°; C10-C11-N12-O13 -180° | 0.0 |
| 2 | C1-C2-C3-O4 102°; C2-C3-O4-C5 178°; C3-O4-C5-C6 0°; C1-C2-C8-C9 30°; C10-C11-N12-O13 180° | 0.5 |
| 3 | C1-C2-C3-O4 142°; C2-C3-O4-C5 -70°; C3-O4-C5-C6 -2°; C1-C2-C8-C9 -35°; C10-C11-N12-O13 -179° | 0.9 |
| 4 | C1-C2-C3-O4 0°; C2-C3-O4-C5 -179°; C3-O4-C5-C6 1°; C1-C2-C8-C9 -140°; C10-C11-N12-O13 -180° | 1.9 |
| 5 | C1-C2-C3-O4 -12°; C2-C3-O4-C5 -80°; C3-O4-C5-C6 5°; C1-C2-C8-C9 33°; C10-C11-N12-O13 1° | 2.9 |

**C=C(C)[C@H]1C[C@H]1/C=C/c1ccc(C#N)cc1**

| conformer | shape | energy above the lowest (kJ/mol) |
| --- | --- | --- |
| 1 | C1-C2-C4-C5 27°; C5-C6-C7-C8 -145°; C7-C8-C9-C10 7° | 0.0 |
| 2 | C1-C2-C4-C5 -116°; C5-C6-C7-C8 -147°; C7-C8-C9-C10 11° | 7.8 |
| 3 | C1-C2-C4-C5 173°; C5-C6-C7-C8 -28°; C7-C8-C9-C10 0° | 13.2 |

**C=C(C)[C@H]1C[C@H]1/C=C\c1ccc(C#N)cc1**

| conformer | shape | energy above the lowest (kJ/mol) |
| --- | --- | --- |
| 1 | C1-C2-C4-C5 28°; C5-C6-C7-C8 -161°; C7-C8-C9-C10 -38° | 0.0 |
| 2 | C1-C2-C4-C5 25°; C5-C6-C7-C8 -131°; C7-C8-C9-C10 -146° | 0.0 |
| 3 | C1-C2-C4-C5 -111°; C5-C6-C7-C8 -158°; C7-C8-C9-C10 -38° | 7.2 |
| 4 | C1-C2-C4-C5 -121°; C5-C6-C7-C8 -136°; C7-C8-C9-C10 -141° | 9.7 |

**C=C(C)[C@H]1C[C@@H]1/C=C/c1ccc(C#N)cc1**

| conformer | shape | energy above the lowest (kJ/mol) |
| --- | --- | --- |
| 1 | C1-C2-C4-C5 19°; C5-C6-C7-C8 149°; C7-C8-C9-C10 -172° | 0.0 |
| 2 | C1-C2-C4-C5 19°; C5-C6-C7-C8 7°; C7-C8-C9-C10 -175° | 5.8 |
| 3 | C1-C2-C4-C5 -89°; C5-C6-C7-C8 21°; C7-C8-C9-C10 -160° | 7.4 |
| 4 | C1-C2-C4-C5 -95°; C5-C6-C7-C8 17°; C7-C8-C9-C10 -8° | 7.7 |
| 5 | C1-C2-C4-C5 -97°; C5-C6-C7-C8 -94°; C7-C8-C9-C10 -19° | 7.9 |

**O=[N+]([O-])CC=C=C[SiH3]**

| conformer | shape | energy above the lowest (kJ/mol) |
| --- | --- | --- |
| 1 | O1-N2-C4-C5 62°; N2-C4-C5-C6 115° | 0.0 |
| 2 | O1-N2-C4-C5 -67°; N2-C4-C5-C6 -113° | 0.0 |
| 3 | O1-N2-C4-C5 -125°; N2-C4-C5-C6 118° | 0.1 |
| 4 | O1-N2-C4-C5 -47°; N2-C4-C5-C6 -118° | 0.2 |